**Vibrations (computed, gas phase, harmonic)**

C=C[C@@H](C[C@H](C=C)S(C)(=O)=O)C(N)=O, C9H15NO3S:

Frequencies (harmonic, cm-1): 32, 44, 60, 72, 86, 97, 126, 175, 199, 210, 229, 247, 259, 291, 329, 343, 392, 410, 440, 456, 466, 508, 556, 602, 629, 642, 684, 724, 777, 801, 825, 942, 943, 952, 955, 972, 986, 995, 1025, 1026, 1051, 1104, 1116, 1148, 1164, 1175, 1202, 1262, 1280, 1292, 1314, 1318, 1346, 1353, 1360, 1378, 1428, 1457, 1460, 1462, 1464, 1479, 1638, 1688, 1692, 1758, 3054, 3063, 3065, 3098, 3113, 3144, 3146, 3166, 3167, 3170, 3187, 3238, 3242, 3569, 3706
Zero-point energy: 622.2 kJ/mol
Entropy at 298.15 K (vibrations below 60 cm^-1 counted as 60): 532.2 J/(mol K)
Rotational constants (GHz): 0.836, 0.436, 0.407

CCOc1cc(C(N)=O)c(S(C)(=O)=O)cc1F, C10H12FNO4S:

Frequencies (harmonic, cm-1): 37, 47, 80, 89, 108, 117, 130, 191, 205, 217, 223, 232, 255, 279, 295, 320, 328, 346, 373, 418, 452, 465, 484, 514, 545, 589, 601, 644, 659, 695, 715, 732, 778, 796, 837, 847, 900, 928, 929, 978, 979, 1018, 1085, 1136, 1143, 1147, 1174, 1188, 1231, 1272, 1314, 1315, 1341, 1354, 1358, 1381, 1405, 1433, 1442, 1459, 1464, 1494, 1510, 1528, 1551, 1619, 1647, 1648, 1738, 3028, 3056, 3062, 3076, 3138, 3145, 3167, 3183, 3223, 3233, 3525, 3695
Zero-point energy: 575.9 kJ/mol
Entropy at 298.15 K (vibrations below 60 cm^-1 counted as 60): 545.5 J/(mol K)
Rotational constants (GHz): 0.707, 0.275, 0.211